**Isomers, computed (gas phase, 298.15 K)**

C12H17N5O2Si (±4 kJ/mol):

| isomer | enthalpy above the lowest of these (kJ/mol) |
| --- | --- |
| C[Si](C)(C)c1cc(CC(=O)c2nnn[nH]2)cc(NO)c1 | 243.6 |
| CC(=O)Nc1ccncc1[Si](C)(C)COc1nc[nH]n1 | 0.0 |

C7H16F2N4O4S2 (±1.2 kJ/mol):

| isomer | enthalpy above the lowest of these (kJ/mol) |
| --- | --- |
| NCN[C@@]1(S)[C@@H](C(F)F)NC[C@H](O)O[C@H]1S(N)(=O)=O | 17.3 |
| NCN[C@@]1(S)[C@@H](C(F)F)NC[C@@H](O)O[C@@H]1S(N)(=O)=O | 8.7 |
| NCN[C@@]1(S)[C@H](C(F)F)NC[C@@H](O)O[C@@H]1S(N)(=O)=O | 6.4 |
| NCN[C@@]1(S)[C@@H](C(F)F)NC[C@H](O)O[C@@H]1S(N)(=O)=O | 0.0 |